Enthalpies of isomers (calculated, isolated molecules, 298.15 K):

C13H17Br (±1 kJ/mol):

isomer: ΔH relative to the lowest isomer listed (kJ/mol)
- Br[C@@H]1CCCC[C@@H]1Cc1ccccc1: 0
- Br[C@@H]1CCCC[C@H]1Cc1ccccc1: 2

C6H9NOS (±0.8 kJ/mol):

- C[S@@](=O)/C=C/CCC#N: 0
- C[S@@](=O)/C=C\CCC#N: 8

C9H12N4O2S (±1.1 kJ/mol):

- O=C(N[C@@H]1C[C@@H]1CS)c1cn[nH]c1/C=N\O: 0
- O=C(N[C@@H]1C[C@H]1CS)c1cn[nH]c1/C=N/O: 2
- O=C(N[C@@H]1C[C@H]1CS)c1cn[nH]c1/C=N\O: 4
- O=C(N[C@@H]1C[C@@H]1CS)c1cn[nH]c1/C=N/O: 4

C4H4N4O (±0.8 kJ/mol):

- O/N=C/c1cnnnc1: 0
- O/N=C\c1cnnnc1: 7

C7H12N6O4S (±1.2 kJ/mol):

- CON/C(=N\O)N(Nc1nc(C)ns1)C(=O)OC: 0
- CON/C(=N/O)N(Nc1nc(C)ns1)C(=O)OC: 5

C10H11N3O (±3 kJ/mol):

- Cc1ccc(NC(=O)NCC#N)cc1: 0
- CNC(=O)[C@@H](N)c1ccc(C#N)cc1: 13
- N#Cc1ccc(CNC(=O)CN)cc1: 13
- N#C[C@@H](CN)NC(=O)c1ccccc1: 25
- N#CCNC(=O)[C@@H](N)c1ccccc1: 31
- N#C[C@@H](N)C(=O)NCc1ccccc1: 36
- C#CCNC(=O)Nc1ccc(N)cc1: 142
- C#C[C@@H](N)C(=O)NCc1ccncc1: 196

C8H15NO2Si (±0.9 kJ/mol):

- C[Si](C)(C)[C@@H]1C(=O)N[C@H]1[C@H]1CO1: 0
- C[Si](C)(C)[C@@H]1C(=O)N[C@H]1[C@@H]1CO1: 1
- C[Si](C)(C)[C@@H]1C(=O)N[C@@H]1[C@H]1CO1: 7
- C[Si](C)(C)[C@@H]1C(=O)N[C@@H]1[C@@H]1CO1: 7

C10H18P2 (±0.9 kJ/mol):

- CP(C)[C@H]1C=C[C@@H](P(C)C)C=C1: 0
- CP(C)[C@H]1C=C[C@H](P(C)C)C=C1: 0